**Conformers (calculated, gas phase, atoms numbered as in the SMILES, hydrogens last, ±0.4 kJ/mol)**

**CCN(C)/C=C\C#N**

conformer,shape,ΔE (kJ/mol)
1,C1-C2-N3-C4 80°; C2-N3-C5-C6 -5°,0.00
2,C1-C2-N3-C4 70°; C2-N3-C5-C6 165°,1.00

**C#C[C@@]12C[C@@H](N(C)/C=N\O)[C@@]1(/N=N/c1ccsc1)OC[C@H]2N**

conformer,shape,ΔE (kJ/mol)
1,C4-C5-N6-C7 145°; C5-N6-C8-N9 -18°; C8-N9-O10-H31 -177°; C5-C11-N12-N13 137°; N12-N13-C14-C15 2°,0.00
2,C4-C5-N6-C7 143°; C5-N6-C8-N9 -17°; C8-N9-O10-H31 -177°; C5-C11-N12-N13 76°; N12-N13-C14-C15 0°,2.72
3,C4-C5-N6-C7 153°; C5-N6-C8-N9 177°; C8-N9-O10-H31 -179°; C5-C11-N12-N13 74°; N12-N13-C14-C15 -2°,7.38
4,C4-C5-N6-C7 143°; C5-N6-C8-N9 -17°; C8-N9-O10-H31 -178°; C5-C11-N12-N13 77°; N12-N13-C14-C15 179°,7.92
5,C4-C5-N6-C7 -69°; C5-N6-C8-N9 180°; C8-N9-O10-H31 179°; C5-C11-N12-N13 135°; N12-N13-C14-C15 -2°,9.11

**Br[C@@H](COc1ccccc1)c1cccs1**

conformer,shape,ΔE (kJ/mol)
1,Br1-C2-C3-O4 -173°; C2-C3-O4-C5 -179°; C3-O4-C5-C6 2°; Br1-C2-C11-C12 110°,0.00
2,Br1-C2-C3-O4 -177°; C2-C3-O4-C5 75°; C3-O4-C5-C6 -174°; Br1-C2-C11-C12 115°,0.66
3,Br1-C2-C3-O4 -65°; C2-C3-O4-C5 178°; C3-O4-C5-C6 -178°; Br1-C2-C11-C12 110°,1.94
4,Br1-C2-C3-O4 64°; C2-C3-O4-C5 174°; C3-O4-C5-C6 4°; Br1-C2-C11-C12 99°,2.74
5,Br1-C2-C3-O4 -175°; C2-C3-O4-C5 -101°; C3-O4-C5-C6 -53°; Br1-C2-C11-C12 118°,3.38

**Cc1cc(O)ccc1[C@@H](C)CCO**

conformer,shape,ΔE (kJ/mol)
1,C3-C4-O5-H18 179°; C7-C8-C9-C10 -63°; C8-C9-C11-C12 61°; C9-C11-C12-O13 -77°; C11-C12-O13-H29 54°,0.00
2,C3-C4-O5-H18 0°; C7-C8-C9-C10 -36°; C8-C9-C11-C12 170°; C9-C11-C12-O13 -60°; C11-C12-O13-H29 -178°,2.23
3,C3-C4-O5-H18 1°; C7-C8-C9-C10 -30°; C8-C9-C11-C12 -52°; C9-C11-C12-O13 83°; C11-C12-O13-H29 -66°,3.05
4,C3-C4-O5-H18 180°; C7-C8-C9-C10 -67°; C8-C9-C11-C12 59°; C9-C11-C12-O13 -180°; C11-C12-O13-H29 -60°,3.21
5,C3-C4-O5-H18 180°; C7-C8-C9-C10 -60°; C8-C9-C11-C12 171°; C9-C11-C12-O13 -179°; C11-C12-O13-H29 57°,7.08

**CC(=O)Nc1cncc2ccncc12**

conformer,shape,ΔE (kJ/mol)
1,C1-C2-N4-C5 -178°; C2-N4-C5-C6 -3°,0.00
2,C1-C2-N4-C5 170°; C2-N4-C5-C6 -119°,1.74
3,C1-C2-N4-C5 173°; C2-N4-C5-C6 -120°,1.74
4,C1-C2-N4-C5 1°; C2-N4-C5-C6 55°,5.90
5,C1-C2-N4-C5 6°; C2-N4-C5-C6 103°,6.09

**Cc1cc(CC[C@@](N)(OC(=O)c2nnn[nH]2)OC(F)F)[nH]n1**

conformer,shape,ΔE (kJ/mol)
1,C3-C4-C5-C6 88°; C4-C5-C6-C7 62°; C5-C6-C7-N8 164°; C6-C7-N8-H31 177°; C6-C7-O9-C10 -178°; hydrogen bond N8-H···O11 2.11 Å; hydrogen bond N16-H···N22 1.88 Å,0.00
2,C3-C4-C5-C6 90°; C4-C5-C6-C7 63°; C5-C6-C7-N8 163°; C6-C7-N8-H31 -49°; C6-C7-O9-C10 -174°; hydrogen bond N8-H···O11 2.10 Å; hydrogen bond N16-H···N22 1.90 Å,3.64
3,C3-C4-C5-C6 -88°; C4-C5-C6-C7 -55°; C5-C6-C7-N8 -45°; C6-C7-N8-H31 177°; C6-C7-O9-C10 56°; hydrogen bond N16-H···N22 2.01 Å,13.01
4,C3-C4-C5-C6 -103°; C4-C5-C6-C7 -93°; C5-C6-C7-N8 63°; C6-C7-N8-H31 -177°; C6-C7-O9-C10 -71°; hydrogen bond N8-H···O11 2.26 Å,13.61
5,C3-C4-C5-C6 74°; C4-C5-C6-C7 83°; C5-C6-C7-N8 -52°; C6-C7-N8-H31 -165°; C6-C7-O9-C10 -173°,18.33